Calculated proton affinities (isolated molecules, 298.15 K, machine-learned potential, ±3 kJ/mol)

CC(C)(C)CC(Nc1c[nH]c(B(O)OC=NO)n1)Oc1nnc[nH]1

{"ion_formed": "CC(C)(C)CC(Nc1c[nH]c(B(O)OC=NO)[nH+]1)Oc1nnc[nH]1", "atom": "N", "proton_affinity_kj_per_mol": 996}
{"ion_formed": "CC(C)(C)CC([NH2+]c1c[nH]c(B(O)OC=NO)n1)Oc1nnc[nH]1", "atom": "N", "proton_affinity_kj_per_mol": 944}
{"ion_formed": "CC(C)(C)CC(Nc1c[nH]c(B(O)OC=[NH+]O)n1)Oc1nnc[nH]1", "atom": "N", "proton_affinity_kj_per_mol": 902}
{"ion_formed": "CC(C)(C)CC(Nc1c[nH]c(B(O)OC=N[OH2+])n1)Oc1nnc[nH]1", "atom": "O", "proton_affinity_kj_per_mol": 791}
{"ion_formed": "CC(C)(C)CC(Nc1c[nH]c(B(O)[OH+]C=NO)n1)Oc1nnc[nH]1", "atom": "O", "proton_affinity_kj_per_mol": 762}

CC(C)(C)CCc1c[nH]nn1

{"ion_formed": "CC(C)(C)CCc1c[nH]n[nH+]1", "atom": "N", "proton_affinity_kj_per_mol": 927}
{"ion_formed": "CC(C)(C)CCc1c[nH][nH+]n1", "atom": "N", "proton_affinity_kj_per_mol": 870}

CC(C)(C)CCc1cc(NC(=O)n2nnnc2F)c2nnsc2c1

{"ion_formed": "CC(C)(C)CCc1cc(NC(=O)n2nnnc2F)c2[nH+]nsc2c1", "atom": "N", "proton_affinity_kj_per_mol": 891}
{"ion_formed": "CC(C)(C)CCc1cc(NC(=O)n2nnnc2F)c2n[nH+]sc2c1", "atom": "N", "proton_affinity_kj_per_mol": 858}
{"ion_formed": "CC(C)(C)CCc1cc(NC(=O)n2n[nH+]nc2F)c2nnsc2c1", "atom": "N", "proton_affinity_kj_per_mol": 832}
{"ion_formed": "CC(C)(C)CCc1cc(NC(=O)n2nn[nH+]c2F)c2nnsc2c1", "atom": "N", "proton_affinity_kj_per_mol": 832}
{"ion_formed": "CC(C)(C)CCc1cc(NC(=[OH+])n2nnnc2F)c2nnsc2c1", "atom": "O", "proton_affinity_kj_per_mol": 797}
{"ion_formed": "CC(C)(C)CCc1cc(NC(=O)n2[nH+]nnc2F)c2nnsc2c1", "atom": "N", "proton_affinity_kj_per_mol": 788}